Computed geometry and vibrations (gas phase, Å, at the energy minimum)

**O=C(OCOC(=O)[C@H]1[C@@H](O)CC[C@@H]1Br)c1ccc2[nH]ccc2c1, C16H16BrNO5**

Vibrational wavenumbers, cm⁻¹: 10, 12, 21, 32, 45, 57, 95, 103, 109, 131, 155, 190, 226, 233, 262, 281, 286, 304, 336, 362, 376, 407, 410, 432, 436, 490, 516, 556, 577, 587, 604, 621, 684, 729, 735, 748, 762, 769, 783, 784, 790, 809, 819, 831, 875, 895, 909, 924, 928, 937, 964, 967, 973, 996, 1033, 1046, 1063, 1088, 1101, 1109, 1116, 1124, 1159, 1180, 1183, 1191, 1201, 1223, 1249, 1261, 1268, 1285, 1292, 1313, 1322, 1335, 1339, 1347, 1360, 1379, 1381, 1407, 1441, 1455, 1459, 1484, 1490, 1497, 1508, 1520, 1562, 1628, 1666, 1776, 1792, 3031, 3071, 3083, 3087, 3122, 3130, 3135, 3146, 3192, 3204, 3206, 3224, 3255, 3273, 3691, 3727
Zero-point energy: 191.7 kcal/mol
Entropy at 298.15 K (vibrations below 60 cm^-1 counted as 60): 625.9 J/(mol K)
Rotational constants (GHz): 0.421, 0.119, 0.107

39
C16H16BrNO5
C -2.607 -3.439 -0.682
C -4.491 -4.422 0.046
C -3.619 -2.457 -0.588
O 0.332 -0.057 -2.269
C 1.956 2.225 3.042
H 4.061 2.774 2.858
C -1.335 -3.061 -1.115
H 1.518 1.303 -3.131
H -5.265 -5.083 0.395
H -5.634 -2.634 0.023
O 2.278 0.700 -1.305
H -0.526 -3.772 -1.198
H 3.903 3.561 0.609
H -2.708 -5.643 -0.220
C 1.910 1.850 -0.716
O 1.198 -2.111 -1.922
C 1.332 1.733 1.732
H -1.913 0.259 -1.597
H 1.616 4.182 -0.023
C -3.396 -1.117 -0.912
H -4.179 -0.377 -0.828
H 1.205 2.709 3.661
Br 0.712 -0.108 1.805
C 2.429 1.945 0.688
C 2.952 3.331 1.097
O 1.227 2.692 -1.252
C -1.108 -1.733 -1.444
N -4.753 -3.081 -0.144
C 1.628 0.405 -2.535
C 0.252 -1.369 -1.885
O 2.001 4.347 0.847
C -3.191 -4.683 -0.272
H 0.453 2.310 1.464
H 2.356 1.382 3.601
H 3.007 4.171 3.073
H 2.233 -0.361 -3.005
C -2.132 -0.767 -1.342
C 3.086 3.191 2.610
H 3.214 1.202 0.831

**CC(C)COCCCl, C6H13ClO**

Vibrational wavenumbers, cm⁻¹: 45, 57, 88, 130, 159, 209, 221, 248, 279, 354, 402, 460, 509, 790, 805, 850, 930, 935, 970, 991, 1046, 1066, 1103, 1169, 1174, 1194, 1213, 1223, 1282, 1286, 1306, 1335, 1379, 1401, 1407, 1421, 1454, 1495, 1498, 1502, 1511, 1516, 1521, 1534, 2965, 2998, 3006, 3029, 3030, 3039, 3043, 3100, 3105, 3105, 3116, 3133, 3171
Zero-point energy: 116.2 kcal/mol
Entropy at 298.15 K (vibrations below 60 cm^-1 counted as 60): 423.0 J/(mol K)
Rotational constants (GHz): 6.090, 0.496, 0.473

21
C6H13ClO
H -2.228 -0.000 -1.477
H -2.058 2.483 -1.529
H 1.269 1.269 1.301
H -0.495 -1.176 0.618
C -2.523 1.976 -0.690
C 1.716 0.279 1.328
O -0.625 0.646 -0.340
C 1.455 -0.478 0.034
H -2.348 2.538 0.221
H 1.700 -2.457 0.874
C -0.031 -0.631 -0.216
Cl -4.280 1.948 -0.980
H 2.787 0.387 1.503
H 1.942 -2.394 -0.874
H 1.867 0.095 -0.801
C -2.011 0.561 -0.561
H 3.181 -1.770 0.214
H -0.207 -1.210 -1.132
H -2.511 0.055 0.272
C 2.107 -1.855 0.059
H 1.292 -0.265 2.175